# Proton affinities of CC(C)N(C)c1ccn(C#Cc2cccc(OC(F)(F)F)c2)n1, calculated (gas phase, 298.15 K, machine-learned potential, ±3 kJ/mol)

{"ion_formed": "CC(C)N(C)c1ccn(C#Cc2cccc(OC(F)(F)F)c2)[nH+]1", "atom": "N", "proton_affinity_kj_per_mol": 951.3}
{"ion_formed": "CC(C)[NH+](C)c1ccn(C#Cc2cccc(OC(F)(F)F)c2)n1", "atom": "N", "proton_affinity_kj_per_mol": 942.3}
{"ion_formed": "CC(C)N(C)c1ccn(C#Cc2cccc([OH+]C(F)(F)F)c2)n1", "atom": "O", "proton_affinity_kj_per_mol": 707.6}